Bonds broken and formed, computed (gas phase, 298.15 K, bond dissociation enthalpies in kcal/mol, ±0.5 kcal/mol)

COc1nc(C(N)=O)co1 + ClCl -> Cl + COc1nc(C(N)=O)c(Cl)o1: ΔH -23.8 kcal/mol
  broken: H-C in COc1nc(C(N)=O)co1 123.5, Cl-Cl in ClCl 57.8
  formed: H-Cl in Cl 103.0, C-Cl in COc1nc(C(N)=O)c(Cl)o1 102.1

COc1nc(C)co1 + BrBr -> CBr + COc1nc(Br)co1: ΔH 2.1 kcal/mol
  broken: C-C in COc1nc(C)co1 111.8, Br-Br in BrBr 46.0
  formed: C-Br in CBr 70.2, C-Br in COc1nc(Br)co1 85.5

COc1nc(C=O)co1 + Cl -> O=Cc1coc(OCCl)n1 + [H][H]: ΔH 16.7 kcal/mol
  broken: C-H in COc1nc(C=O)co1 100.4, Cl-H in Cl 103.0
  formed: C-Cl in O=Cc1coc(OCCl)n1 82.6, H-H in [H][H] 104.1

COc1nc(CN)co1 + ClCl -> COc1nc(CCl)co1 + NCl: ΔH -0.4 kcal/mol
  broken: C-N in COc1nc(CN)co1 73.7, Cl-Cl in ClCl 57.8
  formed: C-Cl in COc1nc(CCl)co1 70.6, N-Cl in NCl 61.3

COc1nc(N)co1 + C -> Cc1nc(N)co1 + CO: ΔH -0.7 kcal/mol
  broken: C-O in COc1nc(N)co1 112.8, C-H in C 104.7
  formed: C-C in Cc1nc(N)co1 113.5, O-H in CO 104.7

COc1nc(SC)co1 + C -> COC + CSc1cocn1: ΔH 15.5 kcal/mol
  broken: O-C in COc1nc(SC)co1 112.6, C-H in C 104.7
  formed: O-C in COC 83.5, C-H in CSc1cocn1 118.3

COc1nc([N+](=O)[O-])co1 + ClCl -> Cl + COc1nc([N+](=O)[O-])c(Cl)o1: ΔH -22.8 kcal/mol
  broken: H-C in COc1nc([N+](=O)[O-])co1 124.3, Cl-Cl in ClCl 57.8
  formed: H-Cl in Cl 103.0, C-Cl in COc1nc([N+](=O)[O-])c(Cl)o1 101.9